# Bond dissociation enthalpy by substituent (computed, isolated molecules, 298.15 K, from a machine-learned potential, ±0.02 eV)

| substituent | molecule | product | bond dissociation enthalpy (eV) |
| --- | --- | --- | --- |
| phenyl | NC(=O)CCc1ccccc1 | [CH2]C(N)=O + [CH2]c1ccccc1 | 3.254 |
| formyl | NC(=O)CCC=O | [CH2]C(N)=O + [CH2]C=O | 3.517 |
| acetyl | CC(=O)CCC(N)=O | [CH2]C(C)=O + [CH2]C(N)=O | 3.595 |
| silyl | NC(=O)CC[SiH3] | [CH2]C(N)=O + [CH2][SiH3] | 3.624 |
| methoxy | COCCC(N)=O | [CH2]OC + [CH2]C(N)=O | 3.686 |
| H | CCC(N)=O | [CH3] + [CH2]C(N)=O | 3.755 |
| chloromethyl | NC(=O)CCCCl | [CH2]C(N)=O + [CH2]CCl | 3.791 |
| carboxymethyl | NC(=O)CCCC(=O)O | [CH2]C(N)=O + [CH2]CC(=O)O | 3.798 |
| 2-oxopropyl | CC(=O)CCCC(N)=O | [CH2]CC(C)=O + [CH2]C(N)=O | 3.813 |
| methoxymethyl | COCCCC(N)=O | [CH2]COC + [CH2]C(N)=O | 3.822 |
| cyanomethyl | N#CCCCC(N)=O | [CH2]CC#N + [CH2]C(N)=O | 3.872 |
| 2-hydroxyethyl | NC(=O)CCCCO | [CH2]C(N)=O + [CH2]CCO | 3.879 |

| substituent | molecule | product | bond dissociation enthalpy (eV) |
| --- | --- | --- | --- |
| carbamoyl | NC(=O)c1ccc([N+](=O)[O-])s1 | NC(=O)c1[c]cc([N+](=O)[O-])s1 + [H] | 4.984 |
| tert-butyl | CC(C)(C)c1ccc([N+](=O)[O-])s1 | CC(C)(C)c1[c]cc([N+](=O)[O-])s1 + [H] | 4.998 |
| 4-aminophenyl | Nc1ccc(-c2ccc([N+](=O)[O-])s2)cc1 | Nc1ccc(-c2[c]cc([N+](=O)[O-])s2)cc1 + [H] | 5.010 |
| 4-chlorophenyl | O=[N+]([O-])c1ccc(-c2ccc(Cl)cc2)s1 | O=[N+]([O-])c1c[c]c(-c2ccc(Cl)cc2)s1 + [H] | 5.015 |
| benzyl | O=[N+]([O-])c1ccc(Cc2ccccc2)s1 | O=[N+]([O-])c1c[c]c(Cc2ccccc2)s1 + [H] | 5.031 |
| H | 2-nitrothiophene, O=[N+]([O-])c1cccs1 | O=[N+]([O-])c1c[c]cs1 + [H] | 5.037 |
| 2-furyl | O=[N+]([O-])c1ccc(-c2ccco2)s1 | O=[N+]([O-])c1c[c]c(-c2ccco2)s1 + [H] | 5.052 |
| bromo | O=[N+]([O-])c1ccc(Br)s1 | O=[N+]([O-])c1c[c]c(Br)s1 + [H] | 5.092 |
| cyano | N#Cc1ccc([N+](=O)[O-])s1 | N#Cc1[c]cc([N+](=O)[O-])s1 + [H] | 5.105 |
| chloro | O=[N+]([O-])c1ccc(Cl)s1 | O=[N+]([O-])c1c[c]c(Cl)s1 + [H] | 5.105 |
| methylsulfonyl | CS(=O)(=O)c1ccc([N+](=O)[O-])s1 | CS(=O)(=O)c1[c]cc([N+](=O)[O-])s1 + [H] | 5.105 |
| fluoro | O=[N+]([O-])c1ccc(F)s1 | O=[N+]([O-])c1c[c]c(F)s1 + [H] | 5.136 |

| substituent | molecule | product | bond dissociation enthalpy (eV) |
| --- | --- | --- | --- |
| vinyl | C=CCNC(=O)CN=[N+]=[N-] | [CH2]C=C + [N-]=[N+]=NCC([NH])=O | 3.618 |
| phenyl | [N-]=[N+]=NCC(=O)NCc1ccccc1 | [N-]=[N+]=NCC([NH])=O + [CH2]c1ccccc1 | 3.737 |
| formyl | [N-]=[N+]=NCC(=O)NCC=O | [N-]=[N+]=NCC([NH])=O + [CH2]C=O | 3.970 |
| mercapto | [N-]=[N+]=NCC(=O)NCS | [N-]=[N+]=NCC([NH])=O + [CH2]S | 4.015 |
| H | CNC(=O)CN=[N+]=[N-] | [CH3] + [N-]=[N+]=NCC([NH])=O | 4.218 |
| methyl | CCNC(=O)CN=[N+]=[N-] | [CH2]C + [N-]=[N+]=NCC([NH])=O | 4.263 |
| benzyl | [N-]=[N+]=NCC(=O)NCCc1ccccc1 | [N-]=[N+]=NCC([NH])=O + [CH2]Cc1ccccc1 | 4.335 |
| acetoxy | CC(=O)OCNC(=O)CN=[N+]=[N-] | [CH2]OC(C)=O + [N-]=[N+]=NCC([NH])=O | 4.380 |